**Deprotonation enthalpies, computed (isolated molecules, 298.15 K, machine-learned potential, ±2 kJ/mol)**

CC(C)COC(=O)CO:

ion formed	atom	deprotonation enthalpy (kJ/mol)
CC(C)COC(=O)C[O-]	O	1541
CC(C)COC(=O)[CH-]O	C	1545

ON=CC1CC1B(O)O:

ion formed	atom	deprotonation enthalpy (kJ/mol)
[O-]N=CC1CC1B(O)O	O	1474
[O-]B(O)C1CC1C=NO	O	1487